## Calculated geometry (isolated molecules, Å, at the energy minimum)

48
C16H24N4O4
C -0.479 -0.940 -1.129
C 0.224 -1.286 -4.911
H 2.203 -0.406 1.010
N 1.990 2.069 5.558
C 1.843 2.197 2.303
H 0.928 -1.957 -5.407
H -0.743 -0.652 -6.725
H 0.724 -0.315 -4.839
H -1.757 2.050 6.096
C 1.186 -0.707 0.755
O 1.127 3.162 2.256
H 1.676 -1.013 -1.281
C 0.911 -0.479 -0.714
C -0.774 -0.768 -2.620
H -0.609 -1.996 -0.865
C 0.457 0.173 2.865
H -0.427 0.230 -2.910
O -2.741 -1.157 -4.102
H -1.594 0.251 3.642
H -1.074 1.707 2.769
H -1.216 -0.382 -0.547
H -1.393 -2.139 -6.051
N 0.674 -1.141 3.433
H -2.734 0.115 -2.474
C -1.015 -1.148 -5.790
H -2.693 -1.625 -2.167
H 2.602 0.482 3.355
H 1.028 0.584 -0.938
O 0.244 0.083 1.489
H 1.000 -1.084 4.389
N 1.413 2.520 6.675
C -0.759 0.926 3.462
H -1.845 0.589 -4.780
H -0.610 -2.722 -3.519
H 1.067 -1.759 1.016
C -0.179 1.536 4.697
C -2.165 -0.393 -5.147
C 1.205 1.596 4.605
N 0.106 2.506 6.832
C 1.683 1.058 3.285
H 2.890 2.759 0.868
C -0.700 2.023 5.870
O 2.874 1.999 1.465
H 0.923 -2.022 -3.032
H -2.954 -0.228 -5.882
H -0.190 -1.671 3.430
C -2.292 -0.834 -2.803
C -0.040 -1.789 -3.492

Structure: N[C@@]1(OCCC[C@H]2CCCCOC2)Cc2cnnnc2[C@@H]1C(=O)O

31
C14H16O
C 1.875 -1.880 1.365
H 0.442 -0.996 0.023
H -1.659 0.838 2.074
C 1.056 0.384 1.546
C -1.235 -2.082 -2.703
C 2.677 -1.690 2.488
H 1.854 1.525 3.175
C -0.226 1.795 -1.430
H -2.921 -0.166 -2.291
C -1.862 0.124 -2.300
H 3.288 -0.306 4.010
H -3.099 0.667 0.160
C -1.278 1.094 1.092
C -1.643 1.313 -1.371
C -2.075 0.997 0.030
H 1.878 -2.835 0.856
O -1.065 -0.956 -1.875
C 1.069 -0.852 0.895
H -2.296 2.102 -1.765
H -1.598 0.403 -3.329
C 0.167 1.501 1.024
C 2.669 -0.462 3.138
C 0.573 1.890 -0.369
H 1.592 2.237 -0.493
H -2.275 -2.424 -2.695
H -0.597 -2.870 -2.314
H -0.947 -1.861 -3.735
H 3.303 -2.492 2.852
C 1.860 0.569 2.666
H 0.153 2.072 -2.408
H 0.319 2.361 1.685

Structure: COC[C@H]1C=C[C@@H](c2ccccc2)C=C1

31
C14H16O
H 0.610 3.823 -4.531
C 2.101 1.861 -2.203
H -0.435 -4.191 3.359
H -2.129 -4.678 3.129
H -1.167 -1.245 3.455
H 0.730 -1.410 -1.580
H -2.131 -0.632 1.255
C 0.713 3.139 -3.700
H 3.085 1.554 -1.872
C 0.586 1.037 0.879
H -1.167 1.384 -1.486
H -0.704 1.041 2.521
C -0.288 1.768 -1.988
H 0.190 -2.021 2.614
H 1.024 1.988 1.155
C 0.975 1.365 -1.552
H 2.857 3.120 -3.769
H 2.176 0.211 -0.255
C -0.868 -1.744 2.524
H -1.719 -3.421 4.317
C 1.105 0.405 -0.382
O -1.661 -2.890 2.315
C -0.419 2.648 -3.054
C -0.550 -1.422 0.076
H -1.003 -2.363 -0.207
C 0.416 -0.897 -0.678
C -1.050 -0.797 1.343
H -1.403 2.951 -3.384
C -1.471 -3.840 3.336
C -0.378 0.511 1.633
C 1.974 2.744 -3.272

Structure: COC[C@H]1C=C[C@H](c2ccccc2)C=C1

24
C7H5N9OS2
N 1.427 0.390 0.158
N -0.868 1.407 -0.734
N 3.047 -0.725 1.559
H 3.946 0.788 -1.195
H 1.268 0.937 -0.674
N -4.080 -0.710 -1.719
C 2.738 -0.002 0.448
H 5.980 -0.385 0.178
N -4.658 -1.460 -2.602
C 3.882 0.241 -0.271
C 4.940 -0.375 0.452
N -2.051 0.394 0.859
S -6.282 -1.167 -2.591
C 0.366 0.080 0.915
O 0.333 -0.555 1.938
H 2.360 -1.027 2.228
N -0.855 0.624 0.349
C 4.399 -0.960 1.568
C -2.818 1.081 0.027
N -2.108 1.714 -0.947
S -4.552 1.193 0.195
N -6.265 -0.041 -1.429
C -5.002 0.077 -1.077
H 4.854 -1.520 2.364

Structure: O=C(Nc1ccc[nH]1)n1nnc(Sc2nnsn2)n1